Conformers, calculated (isolated molecules, atoms numbered as in the SMILES, hydrogens last, ±0.4 kJ/mol):

COC(=O)[C@H](C)[Si](C)(C)n1nc([C@](NN)(NO)OC)c(F)c1Cl

| conformer | shape | ΔE (kJ/mol) |
| --- | --- | --- |
| 1 | C1-O2-C3-O4 -2°; O2-C3-C5-C6 26°; C3-C5-Si7-C8 -59°; C5-Si7-N10-N11 -84°; N11-C12-C13-N14 25° | 0.00 |
| 2 | C1-O2-C3-O4 2°; O2-C3-C5-C6 -14°; C3-C5-Si7-C8 -59°; C5-Si7-N10-N11 -15°; N11-C12-C13-N14 -35° | 1.65 |
| 3 | C1-O2-C3-O4 -1°; O2-C3-C5-C6 -97°; C3-C5-Si7-C8 -172°; C5-Si7-N10-N11 0°; N11-C12-C13-N14 33° | 7.43 |
| 4 | C1-O2-C3-O4 1°; O2-C3-C5-C6 -155°; C3-C5-Si7-C8 -175°; C5-Si7-N10-N11 -74°; N11-C12-C13-N14 145° | 8.05 |
| 5 | C1-O2-C3-O4 1°; O2-C3-C5-C6 34°; C3-C5-Si7-C8 80°; C5-Si7-N10-N11 10°; N11-C12-C13-N14 139° | 10.57 |

COC(=O)[C@H](C)[Si](C)(C)n1nc([C@@](NN)(NO)OC)c(F)c1Cl

| conformer | shape | ΔE (kJ/mol) |
| --- | --- | --- |
| 1 | C1-O2-C3-O4 7°; O2-C3-C5-C6 -168°; C3-C5-Si7-C8 -65°; C5-Si7-N10-N11 -61°; N11-C12-C13-N14 28°; hydrogen bond N15-H···O4 2.09 Å | 0.00 |
| 2 | C1-O2-C3-O4 3°; O2-C3-C5-C6 -103°; C3-C5-Si7-C8 -169°; C5-Si7-N10-N11 -1°; N11-C12-C13-N14 -113° | 5.56 |
| 3 | C1-O2-C3-O4 1°; O2-C3-C5-C6 -145°; C3-C5-Si7-C8 81°; C5-Si7-N10-N11 7°; N11-C12-C13-N14 -17°; hydrogen bond N15-H···O18 2.24 Å | 8.96 |
| 4 | C1-O2-C3-O4 0°; O2-C3-C5-C6 -154°; C3-C5-Si7-C8 64°; C5-Si7-N10-N11 -113°; N11-C12-C13-N14 -30° | 14.28 |
| 5 | C1-O2-C3-O4 0°; O2-C3-C5-C6 35°; C3-C5-Si7-C8 -163°; C5-Si7-N10-N11 -75°; N11-C12-C13-N14 -149°; hydrogen bond O17-H···N11 2.03 Å | 20.48 |

CC(=O)Cc1cc(C2CCC2)no1

| conformer | shape | ΔE (kJ/mol) |
| --- | --- | --- |
| 1 | C1-C2-C4-C5 -66°; C2-C4-C5-C6 -85°; C6-C7-C8-C9 55° | 0.00 |
| 2 | C1-C2-C4-C5 47°; C2-C4-C5-C6 90°; C6-C7-C8-C9 179° | 1.17 |
| 3 | C1-C2-C4-C5 49°; C2-C4-C5-C6 91°; C6-C7-C8-C9 78° | 1.18 |
| 4 | C1-C2-C4-C5 -8°; C2-C4-C5-C6 105°; C6-C7-C8-C9 -54° | 1.55 |
| 5 | C1-C2-C4-C5 -62°; C2-C4-C5-C6 -87°; C6-C7-C8-C9 -85° | 1.57 |

CC(C)/C=C(\C1CC1)[S@](C)=O

| conformer | shape | ΔE (kJ/mol) |
| --- | --- | --- |
| 1 | C1-C2-C4-C5 -118°; C4-C5-C6-C7 57°; C4-C5-S9-C10 117° | 0.00 |
| 2 | C1-C2-C4-C5 -121°; C4-C5-C6-C7 -130°; C4-C5-S9-C10 -128° | 6.55 |
| 3 | C1-C2-C4-C5 31°; C4-C5-C6-C7 141°; C4-C5-S9-C10 115° | 12.52 |

CCC/N=C/CC1CC1

| conformer | shape | ΔE (kJ/mol) |
| --- | --- | --- |
| 1 | C1-C2-C3-N4 177°; C2-C3-N4-C5 119°; N4-C5-C6-C7 119°; C5-C6-C7-C8 81° | 0.00 |
| 2 | C1-C2-C3-N4 -179°; C2-C3-N4-C5 -119°; N4-C5-C6-C7 -119°; C5-C6-C7-C8 83° | 0.42 |
| 3 | C1-C2-C3-N4 177°; C2-C3-N4-C5 119°; N4-C5-C6-C7 -117°; C5-C6-C7-C8 152° | 0.68 |
| 4 | C1-C2-C3-N4 64°; C2-C3-N4-C5 121°; N4-C5-C6-C7 119°; C5-C6-C7-C8 152° | 0.79 |
| 5 | C1-C2-C3-N4 61°; C2-C3-N4-C5 120°; N4-C5-C6-C7 -121°; C5-C6-C7-C8 -83° | 0.93 |

NC(=O)[C@]12CN[C@H](NO)C[C@H]1CC[C@H](COc1c[nH]nn1)C2

| conformer | shape | ΔE (kJ/mol) |
| --- | --- | --- |
| 1 | H23-N1-C2-O3 -6°; N1-C2-C4-C5 168°; N6-C7-N8-O9 165°; C7-N8-O9-H30 126°; C13-C14-C15-O16 58°; C2 on C4 axial; C22 on C4 equatorial; N8 on C7 equatorial; C12 on C11 axial; C2 on C4 equatorial; C5 on C4 axial; C10 on C11 equatorial; C15 on C14 equatorial | 0.00 |
| 2 | H23-N1-C2-O3 10°; N1-C2-C4-C5 -32°; N6-C7-N8-O9 166°; C7-N8-O9-H30 123°; C13-C14-C15-O16 61°; C2 on C4 axial; C22 on C4 equatorial; N8 on C7 equatorial; C12 on C11 axial; C2 on C4 equatorial; C5 on C4 axial; C10 on C11 equatorial; C15 on C14 equatorial | 0.92 |
| 3 | H23-N1-C2-O3 11°; N1-C2-C4-C5 -35°; N6-C7-N8-O9 167°; C7-N8-O9-H30 123°; C13-C14-C15-O16 175°; C2 on C4 axial; C22 on C4 equatorial; N8 on C7 equatorial; C12 on C11 axial; C2 on C4 equatorial; C5 on C4 axial; C10 on C11 equatorial; C15 on C14 equatorial | 2.31 |
| 4 | H23-N1-C2-O3 -3°; N1-C2-C4-C5 172°; N6-C7-N8-O9 54°; C7-N8-O9-H30 -38°; C13-C14-C15-O16 62°; C2 on C4 axial; C22 on C4 equatorial; N8 on C7 equatorial; C12 on C11 axial; C2 on C4 equatorial; C5 on C4 axial; C10 on C11 equatorial; C15 on C14 equatorial; hydrogen bond N6-H···O3 2.26 Å; hydrogen bond O9-H···N6 2.13 Å | 9.11 |
| 5 | H23-N1-C2-O3 -174°; N1-C2-C4-C5 168°; N6-C7-N8-O9 -69°; C7-N8-O9-H30 121°; C13-C14-C15-O16 62°; C2 on C4 axial; C22 on C4 equatorial; N8 on C7 equatorial; C12 on C11 axial; C2 on C4 equatorial; C5 on C4 axial; C10 on C11 equatorial; C15 on C14 equatorial | 12.19 |